Enthalpies of isomers (calculated, gas phase, 298.15 K, ±1 kJ/mol):

C8H11NO:

isomer,ΔH relative to the lowest isomer listed (kJ/mol)
C#CCC/C=C/NC(C)=O,3
C#CCC/C=C\NC(C)=O,0

C12H19N3O2SSi:

isomer,ΔH relative to the lowest isomer listed (kJ/mol)
C[Si](C)(C)c1nc(/C=N\O)c2c(n1)SC[C@H]2CCO,2
C[Si](C)(C)c1nc(/C=N/O)c2c(n1)SC[C@H]2CCO,0

C12H18O:

isomer,ΔH relative to the lowest isomer listed (kJ/mol)
C=C/C=C\CO[C@H](C=C)C1CCC1,4
C=C/C=C/CO[C@H](C=C)C1CCC1,0

C2H5BrN2:

isomer,ΔH relative to the lowest isomer listed (kJ/mol)
C/N=N/CBr,119
NC/N=C\Br,30
N=C(Br)CN,0

C4H10N2:

isomer,ΔH relative to the lowest isomer listed (kJ/mol)
C[C@H]1N[C@@H]1CN,8
CC[C@H]1N[C@@H]1N,0

C9H13NO:

isomer,ΔH relative to the lowest isomer listed (kJ/mol)
NC[C@H]1CC[C@H]1c1ccco1,4
NC[C@H]1CC[C@@H]1c1ccco1,0

C4H3F6N:

isomer,ΔH relative to the lowest isomer listed (kJ/mol)
FC(F)(F)[C@H]1C[N@@]1C(F)(F)F,25
FC(F)(F)[C@H]1C[N@]1C(F)(F)F,0

C11H20O3:

isomer,ΔH relative to the lowest isomer listed (kJ/mol)
CC(C)(C)[C@H]1C[C@H](O)CC[C@@H]1C(=O)O,3
CC(C)(C)[C@H]1C[C@H](O)CC[C@H]1C(=O)O,0
CC(C)(C)[C@H]1C[C@@H](O)CC[C@@H]1C(=O)O,0
CC(C)(C)[C@H]1C[C@@H](O)CC[C@H]1C(=O)O,0